A distorted molecule: calculated positions (bohr) and forces (hartree/bohr, ±0.00018); atoms in the order of the SMILES, hydrogens last

## BrCCc1ccccc1

Energy above the relaxed shape: 0.0126 hartree

Positions:
Br1 7.582 2.493 1.308
C2 4.044 2.256 0.724
C3 3.177 -0.473 0.402
C4 0.427 -0.704 -0.044
C5 -1.269 -0.798 2.077
C6 -3.906 -0.949 1.669
C7 -4.832 -0.669 -0.791
C8 -3.199 -0.581 -2.857
C9 -0.588 -0.514 -2.415
H10 3.558 3.379 -0.868
H11 3.086 3.226 2.408
H12 4.151 -1.289 -1.135
H13 3.731 -1.559 2.088
H14 -0.493 -0.974 4.006
H15 -5.156 -1.054 3.189
H16 -6.845 -0.832 -1.133
H17 -3.883 -0.440 -4.698
H18 0.621 -0.409 -3.990

Forces:
Br1 0.0122 0.0006 0.0001
C2 -0.0315 0.0074 0.0370
C3 0.0070 0.0011 0.0241
C4 -0.0271 0.0131 0.0427
C5 -0.0019 -0.0136 -0.0131
C6 0.0413 0.0179 -0.0243
C7 -0.0021 -0.0173 -0.0058
C8 0.0147 0.0070 0.0408
C9 -0.0232 -0.0067 -0.0062
H10 0.0008 0.0077 -0.0164
H11 0.0138 -0.0183 -0.0224
H12 0.0148 -0.0086 -0.0195
H13 -0.0019 0.0042 -0.0042
H14 -0.0048 0.0026 -0.0127
H15 -0.0171 -0.0035 0.0225
H16 0.0006 0.0040 0.0015
H17 -0.0111 0.0009 -0.0263
H18 0.0157 0.0016 -0.0179